## Proton affinities, computed (isolated molecules, 298.15 K, machine-learned potential, ±0.02 eV)

### CC(=O)OCC(CCC#N)C(C)=O

ion formed: atom; proton affinity (eV)
CC(=O)C(CCC#N)COC(C)=[OH+]: O; 8.981
CC(=O)OCC(CCC#N)C(C)=[OH+]: O; 8.825
CC(=O)OCC(CCC#[NH+])C(C)=O: N; 8.397

### CC(=O)OCC(CCC(=O)O)N(C)C

CC(=O)OCC(CCC(=O)O)[NH+](C)C: N; 10.383

### CC(=O)OCC(CCO)S(C)(=O)=O

CC(=[OH+])OCC(CCO)S(C)(=O)=O: O; 9.145
CC(=O)OCC(CCO)S(C)(=O)=[OH+]: O; 9.116
CC(=O)OCC(CC[OH2+])S(C)(=O)=O: O; 9.026

### CC(=O)OCC(CCO)[N+](=O)[O-]

CC(=O)OCC(CC[OH2+])[N+](=O)[O-]: O; 8.901
CC(=[OH+])OCC(CCO)[N+](=O)[O-]: O; 8.871
CC(=O)[OH+]CC(CCO)[N+](=O)[O-]: O; 8.087

### CC(=O)OCCC(CC(=O)O)C(N)=O

CC(=O)OCCC(CC(=O)O)C(N)=[OH+]: O; 9.644
CC(=[OH+])OCCC(CC(=O)O)C(N)=O: O; 9.217

### CC(=O)OCCC(CCl)N(C)C

CC(=O)OCCC(CCl)[NH+](C)C: N; 10.260

### CC(=O)OCCC(CF)N(C)C

CC(=O)OCCC(CF)[NH+](C)C: N; 10.311
CC(=[OH+])OCCC(CF)N(C)C: O; 9.012

### CC(=O)OCCC(CS)C(F)(F)F

CC(=[OH+])OCCC(CS)C(F)(F)F: O; 8.565
CC(=O)OCCC(C[SH2+])C(F)(F)F: S; 8.136
CC(=O)[OH+]CCC(CS)C(F)(F)F: O; 8.091